## Isomers of C13H18N2 (calculated, gas phase, 298.15 K, ±1 kJ/mol)

isomer,enthalpy above the lowest of these (kJ/mol)
C=C[C@H](CN)N/C=C\c1ccc(C)cc1,0
C=C[C@H](CN)N/C=C/c1ccc(C)cc1,2